Calculated conformers (isolated molecules, atoms numbered as in the SMILES, hydrogens last, ±0.004 eV):

Cn1ccc(S(=O)(=O)[C@H]2CCC[C@@H]2P(C)C)c1C#N:

conformer: shape, relative energy (eV)
1: C4-C5-S6-O7 -150°; C5-S6-C9-C10 -55°; C12-C13-P14-C15 165°, 0.000
2: C4-C5-S6-O7 26°; C5-S6-C9-C10 177°; C12-C13-P14-C15 52°, 0.000
3: C4-C5-S6-O7 5°; C5-S6-C9-C10 62°; C12-C13-P14-C15 77°, 0.008
4: C4-C5-S6-O7 -156°; C5-S6-C9-C10 69°; C12-C13-P14-C15 165°, 0.014
5: C4-C5-S6-O7 -20°; C5-S6-C9-C10 -63°; C12-C13-P14-C15 176°, 0.015

Cn1ccc(S(=O)(=O)c2cc(F)c3c(c2)CCN3)c1:

1: C4-C5-S6-O7 167°; C5-S6-C9-C10 -88°, 0.000
2: C4-C5-S6-O7 -37°; C5-S6-C9-C10 83°, 0.006
3: C4-C5-S6-O7 -39°; C5-S6-C9-C10 -98°, 0.007
4: C4-C5-S6-O7 37°; C5-S6-C9-C10 -82°, 0.008
5: C4-C5-S6-O7 -168°; C5-S6-C9-C10 -95°, 0.012

Cn1cccc1CCO:

1: C5-C6-C7-C8 -89°; C6-C7-C8-O9 60°; C7-C8-O9-H20 -50°, 0.000
2: C5-C6-C7-C8 -87°; C6-C7-C8-O9 -67°; C7-C8-O9-H20 169°, 0.052
3: C5-C6-C7-C8 92°; C6-C7-C8-O9 177°; C7-C8-O9-H20 175°, 0.078
4: C5-C6-C7-C8 -94°; C6-C7-C8-O9 -176°; C7-C8-O9-H20 -65°, 0.079
5: C5-C6-C7-C8 -93°; C6-C7-C8-O9 178°; C7-C8-O9-H20 63°, 0.096

Cn1cccc1NS(=O)(=O)c1nnc(C=O)s1:

1: C5-C6-N7-S8 87°; C6-N7-S8-O9 -175°; N7-S8-C11-N12 -54°; N13-C14-C15-O16 179°, 0.000
2: C5-C6-N7-S8 -66°; C6-N7-S8-O9 -170°; N7-S8-C11-N12 -55°; N13-C14-C15-O16 180°, 0.115
3: C5-C6-N7-S8 -69°; C6-N7-S8-O9 -167°; N7-S8-C11-N12 -66°; N13-C14-C15-O16 179°, 0.116

Cn1ccnc1/C=N/c1ccccn1:

1: N5-C6-C7-N8 -176°; C7-N8-C9-C10 -158°, 0.000
2: N5-C6-C7-N8 0°; C7-N8-C9-C10 180°, 0.235

Cn1ccnc1CC(=O)c1ccccn1:

1: N5-C6-C7-C8 112°; C6-C7-C8-O9 8°; C7-C8-C10-C11 176°, 0.000
2: N5-C6-C7-C8 -52°; C6-C7-C8-O9 122°; C7-C8-C10-C11 165°, 0.005